## Electron affinities of radicals, calculated (gas phase, 298.15 K, from a machine-learned potential, ±0.02 eV)

radical: anion; electron affinity (eV)
- C=CC(C#N)CC[NH]: C=CC(C#N)CC[NH-]; 1.389
- C=CC[C](C#N)C(C)C: C=CC[C-](C#N)C(C)C; 1.423
- C=C[C](C)C#N: C=C[C-](C)C#N; 1.649
- C=C(C)[C](C)C#N: C=C(C)[C-](C)C#N; 1.649
- C=C[C](C#N)CCN: C=C[C-](C#N)CCN; 1.786
- C#CC[C](C#N)Cc1ccncc1: C#CC[C-](C#N)Cc1ccncc1; 1.912
- C=C[C](C#N)Cc1ccc(Cl)cc1: C=C[C-](C#N)Cc1ccc(Cl)cc1; 2.044
- C=C(C)C(C#N)[CH]C#N: C=C(C)C(C#N)[CH-]C#N; 2.181
- C=C(C)[C](C#N)CC#N: C=C(C)[C-](C#N)CC#N; 2.272
- [C]#CCC(C#N)Cc1ccncc1: [C-]#CCC(C#N)Cc1ccncc1; 3.664